**Calculated geometry and vibrations of O=C(CF)NCBr, C3H5BrFNO (isolated molecules, Å, at the energy minimum)**

12
C3H5BrFNO
H -1.659 0.607 -1.377
H -0.494 -1.023 0.794
C -1.591 -0.345 -0.868
F 1.298 -0.596 1.907
C 1.567 0.427 1.012
H 2.509 0.216 0.512
N -0.574 -0.288 0.112
H -2.536 -0.651 -0.440
O 0.573 1.396 -0.905
Br -1.217 -1.668 -2.278
C 0.481 0.561 -0.032
H 1.643 1.362 1.562

Harmonic vibrations (cm^-1): 54, 64, 110, 210, 280, 362, 495, 543, 607, 641, 655, 830, 1000, 1039, 1080, 1150, 1248, 1264, 1276, 1320, 1393, 1477, 1491, 1562, 1777, 3090, 3136, 3151, 3217, 3635
Zero-point energy: 54.5 kcal/mol
Entropy at 298.15 K (vibrations below 60 cm^-1 counted as 60): 379.4 J/(mol K)
Rotational constants (GHz): 3.724, 0.738, 0.679